Calculated conformers (gas phase, atoms numbered as in the SMILES, hydrogens last, machine-learned potential, ±0.4 kJ/mol):

**COc1ccc(CC#CN)cc1**

conformer: shape | relative energy (kJ/mol)
- 1: C1-O2-C3-C4 179°; C5-C6-C7-C8 9° | 0.0
- 2: C1-O2-C3-C4 -179°; C5-C6-C7-C8 26° | 0.4
- 3: C1-O2-C3-C4 -179°; C5-C6-C7-C8 -71° | 2.4
- 4: C1-O2-C3-C4 0°; C5-C6-C7-C8 -88° | 2.6
- 5: C1-O2-C3-C4 0°; C5-C6-C7-C8 -83° | 3.0

**C1Cc2nsnc2CCN1**

conformer: shape; relative energy (kJ/mol)
- 1: differs in other angles; 0.0
- 2: differs in other angles; 3.5
- 3: differs in other angles; 14.0

**C[Si](C)(C)C=C=CCN**

conformer: shape | relative energy (kJ/mol)
- 1: C1-Si2-C5-C6 -116°; C6-C7-C8-N9 2°; C7-C8-N9-H23 -57° | 0.0
- 2: C1-Si2-C5-C6 -9°; C6-C7-C8-N9 -120°; C7-C8-N9-H23 -177° | 1.2
- 3: C1-Si2-C5-C6 -3°; C6-C7-C8-N9 123°; C7-C8-N9-H23 177° | 1.7
- 4: C1-Si2-C5-C6 -57°; C6-C7-C8-N9 114°; C7-C8-N9-H23 61° | 4.3
- 5: C1-Si2-C5-C6 -62°; C6-C7-C8-N9 124°; C7-C8-N9-H23 -66° | 4.6